Calculated isomers of C5H12N2O4S (gas phase, 298.15 K, from a machine-learned potential, ±0.5 kcal/mol)

isomer                         relative enthalpy (kcal/mol)
CC(=O)NCNS(=O)(=O)CCO          0.0
CC(=O)NCS(=O)(=O)NCCO          3.7
CN(C)CNS(=O)(=O)CC(=O)O        10.1
CC(C)CNS(=O)(=O)C[N+](=O)[O-]  74.7